Electron affinities of radicals (calculated, gas phase, 298.15 K, machine-learned potential, ±1.9 kJ/mol)

radical,anion,electron affinity (kJ/mol)
OCC[N]C(=S)NCc1ccccc1,OCC[N-]C(=S)NCc1ccccc1,308.1
OCCNC(=S)[N]Cc1ccccc1,OCCNC(=S)[N-]Cc1ccccc1,312.7
[O]CNC(=S)NCF,[O-]CNC(=S)NCF,326.3
OC[N]C(=S)NCF,OC[N-]C(=S)NCF,330.1
OCNC(=S)[N]CF,OCNC(=S)[N-]CF,337.4
OC[N]C(=S)NCl,OC[N-]C(=S)NCl,348.6
OCNC(=S)[N]Cl,OCNC(=S)[N-]Cl,323.7
OC[N]C(=S)Nc1cccs1,OC[N-]C(=S)Nc1cccs1,347.4
OCNC(=S)[N]c1cccs1,OCNC(=S)[N-]c1cccs1,284.8
[O]NC(=S)NC1CO1,[O-]NC(=S)NC1CO1,223.9
O[N]C(=S)NC1CO1,O[N-]C(=S)NC1CO1,267.3
ONC(=S)[N]C1CO1,ONC(=S)[N-]C1CO1,317.7
S=C([N]Br)Nc1ccc(Cl)cc1,S=C([N-]Br)Nc1ccc(Cl)cc1,336.1
S=C([N]c1ccc(Cl)cc1)NBr,S=C([N-]c1ccc(Cl)cc1)NBr,330.9